**Calculated bond dissociation enthalpies (gas phase, 298.15 K, ±0.03 eV)**

CCN(C)C(=O)CCN

bond	radicals formed	bond dissociation enthalpy (eV)
C-H	[CH2]CN(C)C(=O)CCN + hydrogen atom ([H])	4.423
N-H	CCN(C)C(=O)CC[NH] + hydrogen atom ([H])	4.388
C-H	CCN(C)C(=O)[CH]CN + hydrogen atom ([H])	4.204
C-H	C[CH]N(C)C(=O)CCN + hydrogen atom ([H])	4.047
C-H	CCN(C)C(=O)C[CH]N + hydrogen atom ([H])	4.012
C-H	[CH2]N(CC)C(=O)CCN + hydrogen atom ([H])	3.970
C-N	CC[N]C + NCC[C]=O	3.952
C-N	ethyl radical ([CH2]C) + C[N]C(=O)CCN	3.893
C-N	CC[N]C(=O)CCN + methyl radical ([CH3])	3.869
C-N	[CH2]CC(=O)N(C)CC + amino radical ([NH2])	3.800
C-C	CCN(C)[C]=O + [CH2]CN	3.791
C-C	methyl radical ([CH3]) + [CH2]N(C)C(=O)CCN	3.544
C-C	[CH2]C(=O)N(C)CC + [CH2]N	3.521

CC1CCC(C(CO)B(O)O)c2c(Cl)n[nH]c21

bond	radicals formed	bond dissociation enthalpy (eV)
B-O	CC1CCC(C([B]O)CO)c2c(Cl)n[nH]c21 + hydroxyl radical ([OH])	6.557
O-H	CC1CCC(C(CO)B([O])O)c2c(Cl)n[nH]c21 + hydrogen atom ([H])	4.971
O-H	CC1CCC(C(C[O])B(O)O)c2c(Cl)n[nH]c21 + hydrogen atom ([H])	4.591
C-B	CC1CCC([CH]CO)c2c(Cl)n[nH]c21 + O[B]O	4.505
N-H	CC1CCC(C(CO)B(O)O)C2=C1[N]N=C2Cl + hydrogen atom ([H])	4.445
C-H	[CH2]C1CCC(C(CO)B(O)O)c2c(Cl)n[nH]c21 + hydrogen atom ([H])	4.405
C-Cl	CC1CCC(C(CO)B(O)O)c2[c]n[nH]c21 + chlorine atom ([Cl])	4.343
C-H	CC1[CH]CC(C(CO)B(O)O)c2c(Cl)n[nH]c21 + hydrogen atom ([H])	4.328
C-H	CC1C[CH]C(C(CO)B(O)O)c2c(Cl)n[nH]c21 + hydrogen atom ([H])	4.258
C-H	CC1CCC(C([CH]O)B(O)O)c2c(Cl)n[nH]c21 + hydrogen atom ([H])	4.207
C-O	[CH2]C(B(O)O)C1CCC(C)c2[nH]nc(Cl)c21 + hydroxyl radical ([OH])	4.176
C-H	CC1CCC([C](CO)B(O)O)c2c(Cl)n[nH]c21 + hydrogen atom ([H])	3.919
C-H	CC1CC[C](C(CO)B(O)O)c2c(Cl)n[nH]c21 + hydrogen atom ([H])	3.795
C-H	C[C]1CCC(C(CO)B(O)O)c2c(Cl)n[nH]c21 + hydrogen atom ([H])	3.697
C-C	CC1CCC([CH]B(O)O)c2c(Cl)n[nH]c21 + [CH2]O	3.570
C-C	methyl radical ([CH3]) + OCC(B(O)O)C1CC[CH]c2[nH]nc(Cl)c21	3.342
C-C	CC1CC[CH]c2c(Cl)n[nH]c21 + OC[CH]B(O)O	3.114

CCCNc1cccc(-c2ccccc2)c1

bond	radicals formed	bond dissociation enthalpy (eV)
C-C	CCCNc1c[c]ccc1 + phenyl radical ([c]1ccccc1)	5.103
C-H	CCCNc1cc[c]c(-c2ccccc2)c1 + hydrogen atom ([H])	4.925
C-H	CCCNc1[c]ccc(-c2ccccc2)c1 + hydrogen atom ([H])	4.896
C-H	CCCNc1cccc(-c2cc[c]cc2)c1 + hydrogen atom ([H])	4.893
C-H	CCCNc1cccc(-c2c[c]ccc2)c1 + hydrogen atom ([H])	4.875
C-H	CCCNc1cccc(-c2[c]cccc2)c1 + hydrogen atom ([H])	4.873
C-H	CCCNc1c[c]cc(-c2ccccc2)c1 + hydrogen atom ([H])	4.867
C-H	CCCNc1[c]c(-c2ccccc2)ccc1 + hydrogen atom ([H])	4.866
C-H	[CH2]CCNc1cccc(-c2ccccc2)c1 + hydrogen atom ([H])	4.401
C-N	CCC[NH] + [c]1cccc(-c2ccccc2)c1	4.350
C-H	C[CH]CNc1cccc(-c2ccccc2)c1 + hydrogen atom ([H])	4.290
C-H	CC[CH]Nc1cccc(-c2ccccc2)c1 + hydrogen atom ([H])	3.947
C-C	methyl radical ([CH3]) + [CH2]CNc1cccc(-c2ccccc2)c1	3.899
N-H	CCC[N]c1cccc(-c2ccccc2)c1 + hydrogen atom ([H])	3.818
C-C	ethyl radical ([CH2]C) + [CH2]Nc1cccc(-c2ccccc2)c1	3.475
C-N	[CH2]CC + [NH]c1cccc(-c2ccccc2)c1	3.181

CC(C)c1ccc(CN)cn1

bond	radicals formed	bond dissociation enthalpy (eV)
C-H	CC(C)c1[c]cc(CN)cn1 + hydrogen atom ([H])	4.877
C-H	CC(C)c1c[c]c(CN)cn1 + hydrogen atom ([H])	4.847
C-H	CC(C)c1ccc(CN)[c]n1 + hydrogen atom ([H])	4.612
C-H	[CH2]C(C)c1ccc(CN)cn1 + hydrogen atom ([H])	4.436
N-H	CC(C)c1ccc(C[NH])cn1 + hydrogen atom ([H])	4.346
C-C	isopropyl radical (C[CH]C) + NCc1cc[c]nc1	4.244
C-C	CC(C)c1cc[c]cn1 + [CH2]N	4.172
C-H	C[C](C)c1ccc(CN)cn1 + hydrogen atom ([H])	3.762
C-H	CC(C)c1ccc([CH]N)cn1 + hydrogen atom ([H])	3.486
C-C	methyl radical ([CH3]) + C[CH]c1ccc(CN)cn1	3.342
C-N	[CH2]c1ccc(C(C)C)nc1 + amino radical ([NH2])	3.183

C=CCC(=O)N(C)Cc1ccccc1

bond	radicals formed	bond dissociation enthalpy (eV)
C-H	C=CCC(=O)N(C)Cc1[c]cccc1 + hydrogen atom ([H])	4.887
C-H	C=CCC(=O)N(C)Cc1cc[c]cc1 + hydrogen atom ([H])	4.886
C-H	C=CCC(=O)N(C)Cc1c[c]ccc1 + hydrogen atom ([H])	4.879
C-H	[CH]=CCC(=O)N(C)Cc1ccccc1 + hydrogen atom ([H])	4.825
C-H	C=[C]CC(=O)N(C)Cc1ccccc1 + hydrogen atom ([H])	4.658
C-C	vinyl radical ([CH]=C) + [CH2]C(=O)N(C)Cc1ccccc1	4.218
C-C	[CH2]N(C)C(=O)CC=C + phenyl radical ([c]1ccccc1)	4.141
C-H	[CH2]N(Cc1ccccc1)C(=O)CC=C + hydrogen atom ([H])	4.029
C-N	C=CC[C]=O + C[N]Cc1ccccc1	3.981
C-N	C=CCC(=O)[N]Cc1ccccc1 + methyl radical ([CH3])	3.905
C-H	C=CCC(=O)N(C)[CH]c1ccccc1 + hydrogen atom ([H])	3.710
C-H	C=C[CH]C(=O)N(C)Cc1ccccc1 + hydrogen atom ([H])	3.588
C-N	C=CCC(=O)[N]C + benzyl radical ([CH2]c1ccccc1)	3.423
C-C	allyl radical ([CH2]C=C) + CN([C]=O)Cc1ccccc1	3.063

CC(=O)OC(C)(C)CCc1ccccc1

bond	radicals formed	bond dissociation enthalpy (eV)
C-H	CC(=O)OC(C)(C)CCc1cc[c]cc1 + hydrogen atom ([H])	4.895
C-H	CC(=O)OC(C)(C)CCc1[c]cccc1 + hydrogen atom ([H])	4.890
C-H	CC(=O)OC(C)(C)CCc1c[c]ccc1 + hydrogen atom ([H])	4.882
C-C	[CH2]CC(C)(C)OC(C)=O + phenyl radical ([c]1ccccc1)	4.476
C-H	[CH2]C(C)(CCc1ccccc1)OC(C)=O + hydrogen atom ([H])	4.476
C-O	acetyl radical (C[C]=O) + CC(C)([O])CCc1ccccc1	4.322
C-H	[CH2]C(=O)OC(C)(C)CCc1ccccc1 + hydrogen atom ([H])	4.292
C-H	CC(=O)OC(C)(C)[CH]Cc1ccccc1 + hydrogen atom ([H])	4.290
C-C	methyl radical ([CH3]) + CC(C)(CCc1ccccc1)O[C]=O	3.999
C-C	C[C](C)OC(C)=O + [CH2]Cc1ccccc1	3.875
C-C	C[C](CCc1ccccc1)OC(C)=O + methyl radical ([CH3])	3.861
C-O	CC([O])=O + C[C](C)CCc1ccccc1	3.846
C-H	CC(=O)OC(C)(C)C[CH]c1ccccc1 + hydrogen atom ([H])	3.823
C-C	[CH2]C(C)(C)OC(C)=O + benzyl radical ([CH2]c1ccccc1)	3.407

C#Cc1cccc(OCSC)c1

bond	radicals formed	bond dissociation enthalpy (eV)
C-C	[C]#C + CSCOc1c[c]ccc1	6.051
C-H	[C]#Cc1cccc(OCSC)c1 + hydrogen atom ([H])	5.655
C-H	C#Cc1[c]ccc(OCSC)c1 + hydrogen atom ([H])	4.981
C-H	C#Cc1[c]c(OCSC)ccc1 + hydrogen atom ([H])	4.910
C-H	C#Cc1c[c]cc(OCSC)c1 + hydrogen atom ([H])	4.896
C-H	C#Cc1cc[c]c(OCSC)c1 + hydrogen atom ([H])	4.873
C-O	C#Cc1c[c]ccc1 + CSC[O]	4.325
C-H	C#Cc1cccc(OCS[CH2])c1 + hydrogen atom ([H])	4.120
C-H	C#Cc1cccc(O[CH]SC)c1 + hydrogen atom ([H])	4.046
C-S	C#Cc1cccc(OC[S])c1 + methyl radical ([CH3])	3.224
C-S	C#Cc1cccc(O[CH2])c1 + C[S]	3.091
C-O	C#Cc1cccc([O])c1 + [CH2]SC	2.612